Calculated isomers (gas phase, 298.15 K)

C7H10O (±0.18 kcal/mol):

{"isomer": "C#CC[C@@H]1C[C@@H]1OC", "relative_enthalpy_kcal_per_mol": 0.3}
{"isomer": "C#CC[C@@H]1C[C@H]1OC", "relative_enthalpy_kcal_per_mol": 0.0}

C13H18FNO2 (±0.7 kcal/mol):

{"isomer": "CC(C)c1ccc([N+](=O)[O-])c(C(C)(C)C)c1F", "relative_enthalpy_kcal_per_mol": 25.9}
{"isomer": "OCCc1c(F)ccc2c1CCCC[C@@H]2NO", "relative_enthalpy_kcal_per_mol": 0.0}

C10H16 (±0.2 kcal/mol):

{"isomer": "C1C[C@H]2[C@@H]3CCC[C@H]3[C@H]2C1", "relative_enthalpy_kcal_per_mol": 26.2}
{"isomer": "C1C[C@H]2[C@@H](C1)[C@H]1CCC[C@@H]21", "relative_enthalpy_kcal_per_mol": 6.4}
{"isomer": "C1C[C@H]2[C@@H]3CCC[C@@H]3[C@H]2C1", "relative_enthalpy_kcal_per_mol": 0.0}

C5H6FN5O5S (±0.3 kcal/mol):

{"isomer": "N[C@@]1(S(N)(=O)=O)O[C@@]1(F)OC(=O)c1nc[nH]n1", "relative_enthalpy_kcal_per_mol": 3.6}
{"isomer": "N[C@@]1(S(N)(=O)=O)O[C@]1(F)OC(=O)c1nc[nH]n1", "relative_enthalpy_kcal_per_mol": 0.0}

C14H25N (±0.7 kcal/mol):

{"isomer": "C1CC[C@@H]2CCC[C@@H]3CCN[C@@H]3[C@H]2CC1", "relative_enthalpy_kcal_per_mol": 8.3}
{"isomer": "C1CC[C@@H]2[C@@H](C1)CCN[C@@H]1CCCC[C@@H]21", "relative_enthalpy_kcal_per_mol": 1.0}
{"isomer": "C1CC[C@@H]2CC[C@@H]3CCCC[C@H]3[C@@H]2NC1", "relative_enthalpy_kcal_per_mol": 0.0}

C7H13NO (±0.19 kcal/mol):

{"isomer": "C=C/C(CCCO)=N/C", "relative_enthalpy_kcal_per_mol": 1.8}
{"isomer": "C=C/C(CCCO)=N\\C", "relative_enthalpy_kcal_per_mol": 0.0}